## Calculated conformers of O=[N+]([O-])[C@@H]1CC[C@H](B(O)O)[C@H]1CSC1CCC1 (gas phase, atoms numbered as in the SMILES, hydrogens last, ±0.1 kcal/mol)

conformer: shape | energy above the lowest (kcal/mol)
1: O1-N2-C4-C5 54°; C6-C7-B8-O9 -174°; C7-B8-O9-H24 0°; C7-B8-O10-H25 180°; C7-C11-C12-S13 -75° | 0.00
2: O1-N2-C4-C5 -156°; C6-C7-B8-O9 -81°; C7-B8-O9-H24 177°; C7-B8-O10-H25 4°; C7-C11-C12-S13 54° | 3.39
3: O1-N2-C4-C5 30°; C6-C7-B8-O9 105°; C7-B8-O9-H24 -179°; C7-B8-O10-H25 177°; C7-C11-C12-S13 -62° | 4.74
4: O1-N2-C4-C5 68°; C6-C7-B8-O9 9°; C7-B8-O9-H24 -179°; C7-B8-O10-H25 177°; C7-C11-C12-S13 178° | 5.51
5: O1-N2-C4-C5 -97°; C6-C7-B8-O9 -117°; C7-B8-O9-H24 177°; C7-B8-O10-H25 -179°; C7-C11-C12-S13 180° | 6.00